Distorted molecules: computed positions (Å), relaxed positions (Å), forces (meV/Å, ±9) and work on the way back, half of force times distance (meV); atoms in the order of the SMILES, hydrogens last

C[C@H]1C[C@H]1/C=C/CO:

C1: at (-1.971, 0.380, 1.472); relaxed (-1.971, 0.333, 1.464); force (941, -2770, -101); work (65)
C2: at (-1.659, 1.162, 0.266); relaxed (-1.681, 1.175, 0.252); force (-456, 1565, -1150); work (23)
C3: at (-0.620, 2.257, 0.262); relaxed (-0.610, 2.218, 0.288); force (489, -1170, 866); work (37)
C4: at (-0.407, 0.984, -0.550); relaxed (-0.419, 0.983, -0.565); force (-817, 1028, -1601); work (16)
C5: at (0.582, 0.004, -0.206); relaxed (0.587, -0.022, -0.192); force (1765, -1486, 1393); work (33)
C6: at (1.297, -0.766, -1.057); relaxed (1.272, -0.762, -1.069); force (-1039, 974, 182); work (14)
C7: at (2.304, -1.771, -0.661); relaxed (2.289, -1.778, -0.665); force (-134, -1092, -660); work (6)
O8: at (1.904, -3.114, -1.155); relaxed (1.939, -3.089, -1.097); force (351, 1291, 704); work (43)
H9: at (-2.725, 0.801, 2.086); relaxed (-2.728, 0.812, 2.085); force (-607, 663, 570); work (4)
H10: at (-1.047, 0.198, 2.081); relaxed (-1.084, 0.197, 2.079); force (-925, 158, -408); work (17)
H11: at (-2.367, -0.646, 1.147); relaxed (-2.340, -0.654, 1.183); force (586, 1221, 550); work (13)
H12: at (-2.511, 1.421, -0.369); relaxed (-2.551, 1.423, -0.341); force (111, -282, 301); work (2)
H13: at (-0.015, 2.293, 1.164); relaxed (-0.014, 2.278, 1.189); force (-60, 149, -85); work (-2)
H14: at (-0.761, 3.195, -0.222); relaxed (-0.770, 3.160, -0.215); force (-195, 288, -345); work (-5)
H15: at (-0.551, 1.139, -1.645); relaxed (-0.533, 1.124, -1.632); force (114, -299, 945); work (9)
H16: at (0.800, -0.146, 0.888); relaxed (0.791, -0.155, 0.866); force (-252, 241, -1043); work (12)
H17: at (1.081, -0.660, -2.112); relaxed (1.089, -0.653, -2.133); force (165, -80, -203); work (3)
H18: at (2.420, -1.779, 0.425); relaxed (2.432, -1.748, 0.419); force (150, -89, -66); work (0)
H19: at (3.266, -1.563, -1.153); relaxed (3.250, -1.573, -1.135); force (-282, -235, 285); work (6)
H20: at (1.042, -3.264, -0.754); relaxed (1.050, -3.265, -0.782); force (94, -74, -132); work (2)

Sum of the work: 298 meV. Energy above the relaxed shape: 302 meV

O=C(CO)CBr:

O1: at (-0.855, -1.468, -0.719); relaxed (-0.873, -1.328, -0.654); force (1755, 2823, 1967); work (246)
C2: at (-0.358, -0.438, -0.160); relaxed (-0.364, -0.320, -0.217); force (232, -2846, -1643); work (-122)
C3: at (1.106, -0.350, 0.291); relaxed (1.076, -0.328, 0.225); force (-1183, 325, -1811); work (81)
O4: at (1.660, -1.589, 0.196); relaxed (1.617, -1.612, 0.139); force (-1367, -3730, -774); work (94)
C5: at (-1.172, 0.737, -0.042); relaxed (-1.219, 0.918, -0.076); force (245, 3238, -3302); work (343)
Br6: at (-0.174, 2.684, 0.196); relaxed (-0.232, 2.575, 0.091); force (-664, -1982, -471); work (152)
H7: at (1.604, 0.269, -0.542); relaxed (1.630, 0.379, -0.400); force (-709, 52, 1647); work (111)
H8: at (1.099, 0.088, 1.313); relaxed (1.129, 0.055, 1.250); force (488, -41, -702); work (30)
H9: at (0.930, -2.255, -0.222); relaxed (0.928, -2.168, -0.246); force (2257, 2429, 1383); work (87)
H10: at (-1.877, 0.899, -0.877); relaxed (-1.871, 1.004, -0.938); force (814, -120, 75); work (-6)
H11: at (-1.725, 0.909, 0.767); relaxed (-1.820, 0.823, 0.824); force (-1869, -148, 3632); work (199)

Sum of the work: 1215 meV. Energy above the relaxed shape: 1360 meV